## Computed acidities (gas phase, 298.15 K, ±0.5 kcal/mol)

### C=CCC(=O)C=CCS(C)(=O)=O

| ion formed | atom | deprotonation enthalpy (kcal/mol) |
| --- | --- | --- |
| C=CCC(=O)C=C[CH-]S(C)(=O)=O | C | 332.8 |
| C=C[CH-]C(=O)C=CCS(C)(=O)=O | C | 333.4 |
| C=CCC(=O)C=CCS([CH2-])(=O)=O | C | 357.2 |

### NCc1cccc2ccc(O)cc12

| ion formed | atom | deprotonation enthalpy (kcal/mol) |
| --- | --- | --- |
| NCc1cccc2ccc([O-])cc12 | O | 340.8 |
| [NH-]Cc1cccc2ccc(O)cc12 | N | 385.5 |

### COC(=O)C(O)C(=O)OCNC(C)=O

| ion formed | atom | deprotonation enthalpy (kcal/mol) |
| --- | --- | --- |
| COC(=O)[C-](O)C(=O)OCNC(C)=O | C | 343.5 |
| COC(=O)C(O)C(=O)OC[N-]C(C)=O | N | 348.7 |
| COC(=O)C([O-])C(=O)OCNC(C)=O | O | 359.0 |
| [CH2-]C(=O)NCOC(=O)C(O)C(=O)OC | C | 363.9 |

### COc1ccc2cccc(CO)c2c1

| ion formed | atom | deprotonation enthalpy (kcal/mol) |
| --- | --- | --- |
| COc1ccc2cccc(C[O-])c2c1 | O | 366.5 |

### O=CC1CC(=O)OC1=O

| ion formed | atom | deprotonation enthalpy (kcal/mol) |
| --- | --- | --- |
| O=C[C-]1CC(=O)OC1=O | C | 320.1 |
| O=CC1[CH-]C(=O)OC1=O | C | 343.3 |

### CP(C)NC(C#N)C(=O)O

| ion formed | atom | deprotonation enthalpy (kcal/mol) |
| --- | --- | --- |
| CP(C)NC(C#N)C(=O)[O-] | O | 322.5 |
| CP(C)N[C-](C#N)C(=O)O | C | 332.4 |

### CN(C)c1c[nH]nn1

| ion formed | atom | deprotonation enthalpy (kcal/mol) |
| --- | --- | --- |
| CN(C)c1c[n-]nn1 | N | 343.0 |